## Bond strengths, computed (isolated molecules, 298.15 K, ±0.6 kcal/mol)

### CC(=O)NC(N)C(=O)OCC1CC1

bond	radicals formed	bond dissociation enthalpy (kcal/mol)
N-H	CC(=O)[N]C(N)C(=O)OCC1CC1 + [H]	109.9
C-H	CC(=O)NC(N)C(=O)OCC1[CH]C1 + [H]	109.2
C-H	CC(=O)NC(N)C(=O)OC[C]1CC1 + [H]	107.6
N-H	CC(=O)NC([NH])C(=O)OCC1CC1 + [H]	102.5
C-O	CC(=O)NC(N)[C]=O + [O]CC1CC1	101.5
C-H	CC(=O)NC(N)C(=O)O[CH]C1CC1 + [H]	99.9
C-C	[CH2]OC(=O)C(N)NC(C)=O + [CH]1CC1	99.4
C-H	[CH2]C(=O)NC(N)C(=O)OCC1CC1 + [H]	98.4
C-N	C[C]=O + [NH]C(N)C(=O)OCC1CC1	97.5
C-C	[CH3] + NC(N[C]=O)C(=O)OCC1CC1	89.0
C-O	CC(=O)NC(N)C([O])=O + [CH2]C1CC1	88.7
C-C	CC(=O)N[CH]N + O=[C]OCC1CC1	86.1
C-H	CC(=O)N[C](N)C(=O)OCC1CC1 + [H]	83.4
C-N	CC([NH])=O + N[CH]C(=O)OCC1CC1	79.1
C-N	CC(=O)N[CH]C(=O)OCC1CC1 + [NH2]	72.5

### CC(=O)NC(N)C(=O)OCC=O

bond	radicals formed	bond dissociation enthalpy (kcal/mol)
N-H	CC(=O)[N]C(N)C(=O)OCC=O + [H]	109.7
N-H	CC(=O)NC([NH])C(=O)OCC=O + [H]	101.7
C-O	CC(=O)NC(N)[C]=O + [O]CC=O	101.0
C-H	[CH2]C(=O)NC(N)C(=O)OCC=O + [H]	98.6
C-N	C[C]=O + [NH]C(N)C(=O)OCC=O	97.9
C-H	CC(=O)NC(N)C(=O)O[CH]C=O + [H]	91.2
C-C	[CH3] + NC(N[C]=O)C(=O)OCC=O	90.1
C-H	CC(=O)NC(N)C(=O)OC[C]=O + [H]	89.8
C-C	CC(=O)N[CH]N + O=[C]OCC=O	87.7
C-O	CC(=O)NC(N)C([O])=O + [CH2]C=O	81.0
C-C	[CH2]OC(=O)C(N)NC(C)=O + [CH]=O	80.8
C-N	CC([NH])=O + N[CH]C(=O)OCC=O	77.7
C-H	CC(=O)N[C](N)C(=O)OCC=O + [H]	74.4
C-N	CC(=O)N[CH]C(=O)OCC=O + [NH2]	72.1

### CC(=O)NC(N)C(=O)OCCc1ccccc1

bond	radicals formed	bond dissociation enthalpy (kcal/mol)
C-H	CC(=O)NC(N)C(=O)OCCc1cc[c]cc1 + [H]	112.9
C-H	CC(=O)NC(N)C(=O)OCCc1c[c]ccc1 + [H]	112.7
C-H	CC(=O)NC(N)C(=O)OCCc1[c]cccc1 + [H]	112.5
N-H	CC(=O)[N]C(N)C(=O)OCCc1ccccc1 + [H]	107.7
C-C	[CH2]COC(=O)C(N)NC(C)=O + [c]1ccccc1	105.8
C-O	CC(=O)NC(N)[C]=O + [O]CCc1ccccc1	101.7
N-H	CC(=O)NC([NH])C(=O)OCCc1ccccc1 + [H]	100.8
C-H	[CH2]C(=O)NC(N)C(=O)OCCc1ccccc1 + [H]	99.7
C-H	CC(=O)NC(N)C(=O)O[CH]Cc1ccccc1 + [H]	98.5
C-N	C[C]=O + [NH]C(N)C(=O)OCCc1ccccc1	97.1
C-O	CC(=O)NC(N)C([O])=O + [CH2]Cc1ccccc1	91.9
C-C	[CH3] + NC(N[C]=O)C(=O)OCCc1ccccc1	89.2
C-H	CC(=O)NC(N)C(=O)OC[CH]c1ccccc1 + [H]	89.0
C-C	CC(=O)N[CH]N + O=[C]OCCc1ccccc1	86.2
C-N	CC([NH])=O + N[CH]C(=O)OCCc1ccccc1	78.6
C-C	[CH2]OC(=O)C(N)NC(C)=O + [CH2]c1ccccc1	78.3
C-H	CC(=O)N[C](N)C(=O)OCCc1ccccc1 + [H]	74.6
C-N	CC(=O)N[CH]C(=O)OCCc1ccccc1 + [NH2]	72.3

### CC(=O)NC(N)C(=O)OCF

bond	radicals formed	bond dissociation enthalpy (kcal/mol)
C-F	[CH2]OC(=O)C(N)NC(C)=O + [F]	114.5
N-H	CC(=O)[N]C(N)C(=O)OCF + [H]	110.6
N-H	CC(=O)NC([NH])C(=O)OCF + [H]	103.5
C-H	CC(=O)NC(N)C(=O)O[CH]F + [H]	103.0
C-H	[CH2]C(=O)NC(N)C(=O)OCF + [H]	98.6
C-N	C[C]=O + [NH]C(N)C(=O)OCF	98.3
C-O	CC(=O)NC(N)[C]=O + [O]CF	95.3
C-O	CC(=O)NC(N)C([O])=O + [CH2]F	94.6
C-C	[CH3] + NC(N[C]=O)C(=O)OCF	90.3
C-C	CC(=O)N[CH]N + O=[C]OCF	85.7
C-N	CC([NH])=O + N[CH]C(=O)OCF	76.9
C-H	CC(=O)N[C](N)C(=O)OCF + [H]	73.3
C-N	CC(=O)N[CH]C(=O)OCF + [NH2]	71.5

### CC(=O)NC(N)C(=O)OCO

bond	radicals formed	bond dissociation enthalpy (kcal/mol)
N-H	CC(=O)[N]C(N)C(=O)OCO + [H]	108.8
O-H	CC(=O)NC(N)C(=O)OC[O] + [H]	107.3
N-H	CC(=O)NC([NH])C(=O)OCO + [H]	102.9
C-O	[CH2]OC(=O)C(N)NC(C)=O + [OH]	100.6
C-O	CC(=O)NC(N)[C]=O + [O]CO	100.1
C-H	CC(=O)NC(N)C(=O)O[CH]O + [H]	98.4
C-H	[CH2]C(=O)NC(N)C(=O)OCO + [H]	98.4
C-N	C[C]=O + [NH]C(N)C(=O)OCO	97.4
C-O	CC(=O)NC(N)C([O])=O + [CH2]O	94.1
C-C	[CH3] + NC(N[C]=O)C(=O)OCO	89.3
C-C	CC(=O)N[CH]N + O=[C]OCO	86.8
C-H	CC(=O)N[C](N)C(=O)OCO + [H]	81.7
C-N	CC([NH])=O + N[CH]C(=O)OCO	77.5
C-N	CC(=O)N[CH]C(=O)OCO + [NH2]	71.8

### CC(=O)NC(N)C(=O)OCOC(C)=O

bond	radicals formed	bond dissociation enthalpy (kcal/mol)
N-H	CC(=O)[N]C(N)C(=O)OCOC(C)=O + [H]	111.2
C-H	CC(=O)NC(N)C(=O)O[CH]OC(C)=O + [H]	103.9
N-H	CC(=O)NC([NH])C(=O)OCOC(C)=O + [H]	103.1
C-N	C[C]=O + CC(=O)OCOC(=O)C([NH])N	100.1
C-H	[CH2]C(=O)NC(N)C(=O)OCOC(C)=O + [H]	99.5
C-O	CC(=O)NC(N)[C]=O + CC(=O)OC[O]	99.4
C-H	[CH2]C(=O)OCOC(=O)C(N)NC(C)=O + [H]	99.4
C-O	CC(=O)NC(N)C(=O)OC[O] + C[C]=O	98.2
C-C	CC(=O)NC(N)C(=O)OCO[C]=O + [CH3]	97.4
C-O	CC(=O)NC(N)C([O])=O + [CH2]OC(C)=O	92.9
C-C	[CH3] + CC(=O)OCOC(=O)C(N)N[C]=O	92.1
C-O	[CH2]OC(=O)C(N)NC(C)=O + CC([O])=O	91.4
C-C	CC(=O)N[CH]N + CC(=O)OCO[C]=O	88.0
C-N	CC([NH])=O + CC(=O)OCOC(=O)[CH]N	79.5
C-H	CC(=O)N[C](N)C(=O)OCOC(C)=O + [H]	76.7
C-N	CC(=O)N[CH]C(=O)OCOC(C)=O + [NH2]	73.8

### CC(=O)NC(N)C(=O)OCS

bond	radicals formed	bond dissociation enthalpy (kcal/mol)
N-H	CC(=O)[N]C(N)C(=O)OCS + [H]	108.8
N-H	CC(=O)NC([NH])C(=O)OCS + [H]	102.5
C-O	CC(=O)NC(N)[C]=O + [O]CS	100.5
C-H	[CH2]C(=O)NC(N)C(=O)OCS + [H]	98.4
C-H	CC(=O)NC(N)C(=O)O[CH]S + [H]	97.6
C-N	C[C]=O + [NH]C(N)C(=O)OCS	97.3
C-C	[CH3] + NC(N[C]=O)C(=O)OCS	89.3
S-H	CC(=O)NC(N)C(=O)OC[S] + [H]	87.7
C-C	CC(=O)N[CH]N + O=[C]OCS	86.8
C-O	CC(=O)NC(N)C([O])=O + [CH2]S	84.4
C-N	CC([NH])=O + N[CH]C(=O)OCS	77.8
C-S	[CH2]OC(=O)C(N)NC(C)=O + [SH]	74.6
C-H	CC(=O)N[C](N)C(=O)OCS + [H]	74.1
C-N	CC(=O)N[CH]C(=O)OCS + [NH2]	72.0

### CC(=O)NC(N)C(=O)OC[N+](=O)[O-]

bond	radicals formed	bond dissociation enthalpy (kcal/mol)
N-H	CC(=O)[N]C(N)C(=O)OC[N+](=O)[O-] + [H]	109.3
N-H	CC(=O)NC([NH])C(=O)OC[N+](=O)[O-] + [H]	103.2
C-H	CC(=O)NC(N)C(=O)O[CH][N+](=O)[O-] + [H]	100.0
C-O	CC(=O)NC(N)[C]=O + [O]C[N+](=O)[O-]	99.7
C-H	[CH2]C(=O)NC(N)C(=O)OC[N+](=O)[O-] + [H]	98.6
C-N	C[C]=O + [NH]C(N)C(=O)OC[N+](=O)[O-]	98.2
C-C	[CH3] + NC(N[C]=O)C(=O)OC[N+](=O)[O-]	89.8
C-C	CC(=O)N[CH]N + O=[C]OC[N+](=O)[O-]	89.1
C-O	CC(=O)NC(N)C([O])=O + [CH2][N+](=O)[O-]	88.2
C-N	CC([NH])=O + N[CH]C(=O)OC[N+](=O)[O-]	76.5
C-H	CC(=O)N[C](N)C(=O)OC[N+](=O)[O-] + [H]	73.2
C-N	CC(=O)N[CH]C(=O)OC[N+](=O)[O-] + [NH2]	71.4
C-N	[CH2]OC(=O)C(N)NC(C)=O + O=[N+][O-]	58.3